Computed positions (Å), relaxed molecules. Atoms in the order of the SMILES, hydrogens last

**O=C=C(C[C@@H]1CO1)C1CCC1**

| atom | x (Å) | y (Å) | z (Å) |
| --- | --- | --- | --- |
| O1 | -3.26 | 0.91 | -1.02 |
| C2 | -2.21 | 0.70 | -0.57 |
| C3 | -1.02 | 0.46 | -0.07 |
| C4 | -0.54 | 1.22 | 1.15 |
| C5 | -0.28 | 0.31 | 2.31 |
| C6 | 0.80 | 0.59 | 3.27 |
| O7 | 0.95 | -0.43 | 2.26 |
| C8 | -0.11 | -0.54 | -0.73 |
| C9 | 1.19 | -0.04 | -1.40 |
| C10 | 0.98 | -1.14 | -2.47 |
| C11 | -0.51 | -1.18 | -2.07 |
| H12 | 0.39 | 1.75 | 0.91 |
| H13 | -1.28 | 1.97 | 1.44 |
| H14 | -1.12 | -0.28 | 2.65 |
| H15 | 0.72 | 0.22 | 4.28 |
| H16 | 1.41 | 1.46 | 3.12 |
| H17 | 0.15 | -1.32 | -0.01 |
| H18 | 1.03 | 0.96 | -1.83 |
| H19 | 2.10 | -0.04 | -0.81 |
| H20 | 1.23 | -0.90 | -3.50 |
| H21 | 1.49 | -2.06 | -2.18 |
| H22 | -1.02 | -2.14 | -2.05 |
| H23 | -1.09 | -0.48 | -2.68 |

**O=C(O)CSSCc1ccc([N+](=O)[O-])cc1**

| atom | x (Å) | y (Å) | z (Å) |
| --- | --- | --- | --- |
| O1 | 1.74 | -2.28 | -0.63 |
| C2 | 2.80 | -1.98 | -1.11 |
| O3 | 3.71 | -2.89 | -1.49 |
| C4 | 3.33 | -0.59 | -1.36 |
| S5 | 2.22 | 0.76 | -0.89 |
| S6 | 0.84 | 0.76 | -2.38 |
| C7 | -0.52 | -0.27 | -1.74 |
| C8 | -1.08 | 0.23 | -0.45 |
| C9 | -0.71 | -0.37 | 0.75 |
| C10 | -1.20 | 0.11 | 1.96 |
| C11 | -2.05 | 1.20 | 1.95 |
| N12 | -2.58 | 1.70 | 3.22 |
| O13 | -2.22 | 1.15 | 4.24 |
| O14 | -3.35 | 2.65 | 3.18 |
| C15 | -2.44 | 1.82 | 0.77 |
| C16 | -1.94 | 1.33 | -0.43 |
| H17 | 3.33 | -3.76 | -1.31 |
| H18 | 3.61 | -0.50 | -2.40 |
| H19 | 4.24 | -0.46 | -0.76 |
| H20 | -0.18 | -1.30 | -1.65 |
| H21 | -1.26 | -0.21 | -2.54 |
| H22 | -0.04 | -1.22 | 0.73 |
| H23 | -0.93 | -0.35 | 2.90 |
| H24 | -3.11 | 2.67 | 0.81 |
| H25 | -2.21 | 1.81 | -1.36 |

**NC[C@@H](O)[C@@H](O)C[C@H]1CO1**

| atom | x (Å) | y (Å) | z (Å) |
| --- | --- | --- | --- |
| N1 | -0.21 | 0.94 | -3.42 |
| C2 | 0.06 | 1.21 | -2.01 |
| C3 | -0.41 | 0.01 | -1.20 |
| O4 | 0.15 | -1.18 | -1.74 |
| C5 | 0.00 | 0.10 | 0.25 |
| O6 | -0.55 | 1.31 | 0.75 |
| C7 | -0.49 | -1.10 | 1.04 |
| C8 | -0.06 | -1.15 | 2.47 |
| C9 | 1.18 | -0.56 | 2.98 |
| O10 | -0.09 | 0.09 | 3.21 |
| H11 | 0.33 | 1.55 | -4.01 |
| H12 | -1.18 | 1.11 | -3.64 |
| H13 | -0.41 | 2.12 | -1.63 |
| H14 | 1.14 | 1.30 | -1.88 |
| H15 | -1.51 | -0.04 | -1.24 |
| H16 | 0.18 | -1.02 | -2.69 |
| H17 | 1.09 | 0.14 | 0.27 |
| H18 | -0.48 | 1.27 | 1.72 |
| H19 | -0.14 | -2.01 | 0.54 |
| H20 | -1.58 | -1.11 | 1.00 |
| H21 | -0.47 | -1.98 | 3.05 |
| H22 | 1.64 | -0.97 | 3.87 |
| H23 | 1.84 | -0.03 | 2.31 |